## Conformers of C[C@@H](c1c(NN)nnnc1S(N)(=O)=O)[C@@H]1CC[C@@H](Cl)S1 (calculated, isolated molecules, atoms numbered as in the SMILES, hydrogens last, machine-learned potential, ±0.4 kJ/mol)

{"conformer": "1", "shape": "C1-C2-C3-C4 45°; C3-C4-N5-N6 173°; C4-N5-N6-H26 82°; N9-C10-S11-N12 10°; C10-S11-N12-H28 68°", "delta_e_kj_per_mol": 0.00}
{"conformer": "2", "shape": "C1-C2-C3-C4 70°; C3-C4-N5-N6 -170°; C4-N5-N6-H26 -79°; N9-C10-S11-N12 -6°; C10-S11-N12-H28 -67°", "delta_e_kj_per_mol": 3.30}
{"conformer": "3", "shape": "C1-C2-C3-C4 44°; C3-C4-N5-N6 172°; C4-N5-N6-H26 76°; N9-C10-S11-N12 8°; C10-S11-N12-H28 68°", "delta_e_kj_per_mol": 4.79}
{"conformer": "4", "shape": "C1-C2-C3-C4 85°; C3-C4-N5-N6 -48°; C4-N5-N6-H26 -91°; N9-C10-S11-N12 -11°; C10-S11-N12-H28 58°", "delta_e_kj_per_mol": 14.90}